Conformers, computed (isolated molecules, atoms numbered as in the SMILES, hydrogens last, from a machine-learned potential, ±0.4 kJ/mol)

C1CCC[C@]23CCNC[C@@H]2CC[C@@H]3CC1:

conformer,shape,energy above the lowest (kJ/mol)
1,C4 on C5 axial; C13 on C5 equatorial; C11 on C10 equatorial,0.0
2,differs in other angles,11.4
3,differs in other angles,16.4
4,differs in other angles,23.5
5,C4 on C5 axial; C13 on C5 equatorial; C11 on C10 equatorial,25.7

C1CCC[C@]23CN[C@H]2CCC[C@@H]3CC1:

conformer,shape,energy above the lowest (kJ/mol)
1,differs in other angles,0.0
2,differs in other angles,2.3
3,differs in other angles,6.3
4,differs in other angles,7.0
5,differs in other angles,15.8